A relaxed molecule: computed positions (Å); atoms in the order of the SMILES, hydrogens last

**O=CN(CB(O)O)Cc1ccc(C(F)(F)F)cc1**

Bonds of each atom but hydrogen, with their lengths:
O1: C2 1.23
C2: O1 1.23, N3 1.34, H19 1.10
N3: C2 1.34, C4 1.47, C8 1.45
C4: N3 1.47, B5 1.59, H20 1.09, H21 1.09
B5: C4 1.59, O6 1.36, O7 1.36
O6: B5 1.36, H22 0.97
O7: B5 1.36, H23 0.96
C8: N3 1.45, C9 1.51, H24 1.09, H25 1.09
C9: C8 1.51, C10 1.39, C18 1.40
C10: C9 1.39, C11 1.39, H26 1.08
C11: C10 1.39, C12 1.39, H27 1.08
C12: C11 1.39, C13 1.50, C17 1.39
C13: C12 1.50, F14 1.34, F15 1.34, F16 1.33
F14: C13 1.34
F15: C13 1.34
F16: C13 1.33
C17: C12 1.39, C18 1.38, H28 1.09
C18: C9 1.40, C17 1.38, H29 1.08

Double bond: O1=C2
Aromatic bonds: C9:C10, C9:C18, C10:C11, C11:C12, C12:C17, C17:C18

Angles: O1–C2–N3 124°, C2–N3–C4 120°, C2–N3–C8 122°, C4–N3–C8 118°, N3–C4–B5 114°, C4–B5–O6 122°, C4–B5–O7 118°, O6–B5–O7 120°, N3–C8–C9 112°, C8–C9–C10 121°, C8–C9–C18 120°, C10–C9–C18 119°, C9–C10–C11 121°, C10–C11–C12 119°, C11–C12–C13 119°, C11–C12–C17 120°, C13–C12–C17 120°, C12–C13–F14 112°, C12–C13–F15 112°, C12–C13–F16 111°, F14–C13–F15 107°, F14–C13–F16 107°, F15–C13–F16 107°, C12–C17–C18 120°, C9–C18–C17 120°

atom x y z
O1 -1.57 3.45 -1.56
C2 -0.82 2.57 -1.98
N3 0.18 2.02 -1.27
C4 0.46 2.49 0.09
B5 -0.65 2.08 1.15
O6 -1.96 2.37 0.96
O7 -0.25 1.44 2.28
C8 0.90 0.86 -1.75
C9 0.64 -0.36 -0.90
C10 1.69 -1.04 -0.30
C11 1.45 -2.15 0.50
C12 0.14 -2.57 0.71
C13 -0.11 -3.79 1.55
F14 -1.37 -3.84 2.00
F15 0.70 -3.83 2.62
F16 0.11 -4.91 0.86
C17 -0.92 -1.89 0.12
C18 -0.67 -0.79 -0.68
H19 -0.92 2.15 -2.99
H20 0.54 3.58 0.05
H21 1.44 2.10 0.38
H22 -2.08 2.88 0.14
H23 -0.99 1.26 2.87
H24 1.97 1.08 -1.76
H25 0.59 0.68 -2.78
H26 2.71 -0.71 -0.46
H27 2.27 -2.67 0.97
H28 -1.94 -2.22 0.30
H29 -1.50 -0.25 -1.12